**Geometry, calculated (isolated molecules, Å, at the energy minimum)**

14
C2H7BN2O2
B -0.11 1.36 -0.37
H 0.35 -0.96 -1.46
O 1.24 1.35 -0.26
O -0.76 2.53 -0.62
H -2.05 0.18 -0.24
H -0.15 3.27 -0.67
H 1.53 0.48 0.07
N 0.90 -1.15 0.91
H 1.31 -2.07 0.86
C -0.44 -1.18 0.37
N -0.57 -1.15 -1.07
H 0.88 -0.89 1.89
H -1.15 -1.84 0.85
C -0.98 0.06 -0.26
SMILES: N[C@@H]1N[C@@H]1B(O)O